Conformers (calculated, isolated molecules, atoms numbered as in the SMILES, hydrogens last, ±0.1 kcal/mol):

CP(C)[C@@H]1CC[C@@](OCc2c[nH]cn2)(C(F)(F)F)[C@@H]1B(O)O:

conformer  shape                                                                                                                           relative energy (kcal/mol)
1          C1-P2-C4-C5 -62°; C6-C7-O8-C9 52°; C7-O8-C9-C10 -120°; O8-C9-C10-C11 -102°; C6-C7-C15-F16 60°; hydrogen bond O21-H···O8 1.90 Å  0.00
2          C1-P2-C4-C5 -174°; C6-C7-O8-C9 63°; C7-O8-C9-C10 -163°; O8-C9-C10-C11 -2°; C6-C7-C15-F16 -54°                                   1.79
3          C1-P2-C4-C5 -170°; C6-C7-O8-C9 29°; C7-O8-C9-C10 170°; O8-C9-C10-C11 -90°; C6-C7-C15-F16 -62°                                   4.02
4          C1-P2-C4-C5 -175°; C6-C7-O8-C9 170°; C7-O8-C9-C10 155°; O8-C9-C10-C11 95°; C6-C7-C15-F16 37°; hydrogen bond O22-H···N14 1.90 Å  4.72
5          C1-P2-C4-C5 -168°; C6-C7-O8-C9 178°; C7-O8-C9-C10 162°; O8-C9-C10-C11 -103°; C6-C7-C15-F16 164°                                 6.51

CP(C)[C@@H]1CC[C@@](OCc2c[nH]cn2)(C(F)(F)F)[C@H]1B(O)O:

conformer  shape                                                                                                                             relative energy (kcal/mol)
1          C1-P2-C4-C5 -76°; C6-C7-O8-C9 -162°; C7-O8-C9-C10 107°; O8-C9-C10-C11 83°; C6-C7-C15-F16 -175°; hydrogen bond O22-H···N14 1.85 Å  0.00
2          C1-P2-C4-C5 -76°; C6-C7-O8-C9 40°; C7-O8-C9-C10 142°; O8-C9-C10-C11 -23°; C6-C7-C15-F16 -63°; hydrogen bond O22-H···O8 2.22 Å     2.34
3          C1-P2-C4-C5 166°; C6-C7-O8-C9 43°; C7-O8-C9-C10 137°; O8-C9-C10-C11 -21°; C6-C7-C15-F16 178°; hydrogen bond O21-H···O8 2.25 Å     3.38
4          C1-P2-C4-C5 -71°; C6-C7-O8-C9 40°; C7-O8-C9-C10 170°; O8-C9-C10-C11 -6°; C6-C7-C15-F16 -60°                                       3.43
5          C1-P2-C4-C5 177°; C6-C7-O8-C9 -178°; C7-O8-C9-C10 159°; O8-C9-C10-C11 12°; C6-C7-C15-F16 58°                                      3.53

CP(C)[C@@H]1CC[C@](OCc2c[nH]cn2)(C(F)(F)F)[C@@H]1B(O)O:

conformer  shape                                                                                            relative energy (kcal/mol)
1          C1-P2-C4-C5 -166°; C6-C7-O8-C9 155°; C7-O8-C9-C10 168°; O8-C9-C10-C11 -16°; C6-C7-C15-F16 -179°  0.00
2          C1-P2-C4-C5 -169°; C6-C7-O8-C9 -51°; C7-O8-C9-C10 120°; O8-C9-C10-C11 105°; C6-C7-C15-F16 180°   1.72
3          C1-P2-C4-C5 -166°; C6-C7-O8-C9 -73°; C7-O8-C9-C10 66°; O8-C9-C10-C11 -119°; C6-C7-C15-F16 174°   1.87
4          C1-P2-C4-C5 -62°; C6-C7-O8-C9 70°; C7-O8-C9-C10 95°; O8-C9-C10-C11 55°; C6-C7-C15-F16 -180°      2.23
5          C1-P2-C4-C5 -167°; C6-C7-O8-C9 -173°; C7-O8-C9-C10 -65°; O8-C9-C10-C11 117°; C6-C7-C15-F16 -52°  2.31